Conformers, calculated (isolated molecules, atoms numbered as in the SMILES, hydrogens last, ±0.4 kJ/mol)

CC#C/C=C/C=C\CF:

conformer  shape                                 ΔE (kJ/mol)
1          C4-C5-C6-C7 -177°; C6-C7-C8-F9 -133°  0.00
2          C4-C5-C6-C7 -180°; C6-C7-C8-F9 -1°    4.16
3          C4-C5-C6-C7 -38°; C6-C7-C8-F9 91°     10.16
4          C4-C5-C6-C7 -38°; C6-C7-C8-F9 91°     10.18

COc1nccc(Cl)n1:

conformer  shape             ΔE (kJ/mol)
1          C1-O2-C3-N4 0°    0.00
2          C1-O2-C3-N4 180°  0.08

O=C(Cc1ccccn1)[C@@]12CNCO[C@@H]1[C@@H]1CCCN[C@@H]12:

conformer  shape                                                   ΔE (kJ/mol)
1          O1-C2-C3-C4 -86°; C2-C3-C4-C5 68°; O1-C2-C10-C11 -111°  0.00
2          O1-C2-C3-C4 79°; C2-C3-C4-C5 -62°; O1-C2-C10-C11 -116°  4.59
3          O1-C2-C3-C4 66°; C2-C3-C4-C5 -75°; O1-C2-C10-C11 105°   4.96
4          O1-C2-C3-C4 62°; C2-C3-C4-C5 -80°; O1-C2-C10-C11 108°   5.14
5          O1-C2-C3-C4 57°; C2-C3-C4-C5 -83°; O1-C2-C10-C11 96°    10.56

O=C(Cc1ccccn1)[C@@]12CNCO[C@@H]1[C@H]1CCCN[C@H]12:

conformer  shape                                                                                     ΔE (kJ/mol)
1          O1-C2-C3-C4 -57°; C2-C3-C4-C5 71°; O1-C2-C10-C11 -103°; hydrogen bond N20-H···N9 2.22 Å   0.00
2          O1-C2-C3-C4 84°; C2-C3-C4-C5 -67°; O1-C2-C10-C11 66°                                      1.07
3          O1-C2-C3-C4 -120°; C2-C3-C4-C5 57°; O1-C2-C10-C11 52°                                     1.60
4          O1-C2-C3-C4 95°; C2-C3-C4-C5 118°; O1-C2-C10-C11 69°                                      10.13
5          O1-C2-C3-C4 -131°; C2-C3-C4-C5 -138°; O1-C2-C10-C11 58°; hydrogen bond N12-H···N9 2.30 Å  10.90

CC#C/C=C/OCC(F)(F)F:

conformer  shape                                                 ΔE (kJ/mol)
1          C4-C5-O6-C7 0°; C5-O6-C7-C8 180°; O6-C7-C8-F9 61°     0.00
2          C4-C5-O6-C7 -170°; C5-O6-C7-C8 86°; O6-C7-C8-F9 178°  5.44
3          C4-C5-O6-C7 -8°; C5-O6-C7-C8 95°; O6-C7-C8-F9 177°    6.35
4          C4-C5-O6-C7 169°; C5-O6-C7-C8 179°; O6-C7-C8-F9 -61°  8.46

CC#C/C=C\OCC(F)(F)F:

conformer  shape                                                  ΔE (kJ/mol)
1          C4-C5-O6-C7 -1°; C5-O6-C7-C8 -180°; O6-C7-C8-F9 -61°   0.00
2          C4-C5-O6-C7 174°; C5-O6-C7-C8 -86°; O6-C7-C8-F9 -179°  1.58
3          C4-C5-O6-C7 -173°; C5-O6-C7-C8 86°; O6-C7-C8-F9 -63°   1.58
4          C4-C5-O6-C7 171°; C5-O6-C7-C8 -86°; O6-C7-C8-F9 -59°   1.63
5          C4-C5-O6-C7 -1°; C5-O6-C7-C8 97°; O6-C7-C8-F9 64°      4.06